# Conformers of C#CN1c2[nH]nnc2C[C@](B(O)O)([N+](=O)[O-])[C@H]1OCC, computed (isolated molecules, atoms numbered as in the SMILES, hydrogens last, ±0.004 eV)

conformer,shape,relative energy (eV)
1,C9-C10-B11-O12 -85°; C10-B11-O12-H25 0°; C10-B11-O13-H26 1°; C9-C10-N14-O15 48°; C10-C17-O18-C19 -173°; hydrogen bond O12-H···O15 2.04 Å; hydrogen bond O13-H···O18 1.88 Å,0.000
2,C9-C10-B11-O12 -166°; C10-B11-O12-H25 7°; C10-B11-O13-H26 179°; C9-C10-N14-O15 8°; C10-C17-O18-C19 -172°; hydrogen bond O12-H···O16 2.01 Å,0.001
3,C9-C10-B11-O12 -85°; C10-B11-O12-H25 0°; C10-B11-O13-H26 1°; C9-C10-N14-O15 -136°; C10-C17-O18-C19 -178°; hydrogen bond O12-H···O16 2.05 Å; hydrogen bond O13-H···O18 1.87 Å,0.052
4,C9-C10-B11-O12 3°; C10-B11-O12-H25 -180°; C10-B11-O13-H26 177°; C9-C10-N14-O15 57°; C10-C17-O18-C19 -170°,0.167
5,C9-C10-B11-O12 3°; C10-B11-O12-H25 -179°; C10-B11-O13-H26 177°; C9-C10-N14-O15 -124°; C10-C17-O18-C19 -176°,0.202